Reaction enthalpies from bond strengths, calculated (isolated molecules, 298.15 K, bond dissociation enthalpies in kcal/mol, machine-learned potential, ±0.5 kcal/mol):

C#CC1CCN(CC)C(=O)C1 + N -> CN + C#CC1CCN(C)C(=O)C1
Broken: C-C in C#CC1CCN(CC)C(=O)C1 83.5, N-H in N 107.2
Formed: C-N in CN 84.2, C-H in C#CC1CCN(C)C(=O)C1 93.7
ΔH = 190.7 - 177.9 = 12.8 kcal/mol